Enthalpies of homolysis (calculated, isolated molecules, 298.15 K, ±0.5 kcal/mol):

Nc1nncs1:

bond: radicals formed | enthalpy of homolysis (kcal/mol)
N-H: [NH]c1nncs1 + [H] | 91.5
C-N: [NH2] + [c]1nncs1 | 107.7
C-H: Nc1nn[c]s1 + [H] | 113.2

Cc1ccc(C(Cl)CO)cc1:

C-Cl: Cc1ccc([CH]CO)cc1 + [Cl] | 74.9
C-C: Cc1ccc([CH]Cl)cc1 + [CH2]O | 75.4
C-H: Cc1ccc([C](Cl)CO)cc1 + [H] | 88.7
C-H: [CH2]c1ccc(C(Cl)CO)cc1 + [H] | 90.2
C-H: Cc1ccc(C(Cl)[CH]O)cc1 + [H] | 94.4
C-O: [CH2]C(Cl)c1ccc(C)cc1 + [OH] | 95.8
C-C: Cc1cc[c]cc1 + OC[CH]Cl | 102.7
C-C: [CH3] + OCC(Cl)c1cc[c]cc1 | 103.7
O-H: Cc1ccc(C(Cl)C[O])cc1 + [H] | 107.4
C-H: Cc1[c]cc(C(Cl)CO)cc1 + [H] | 112.8
C-H: Cc1c[c]c(C(Cl)CO)cc1 + [H] | 112.9

CC(C)OC(=O)CCCO:

C-C: [CH2]C(=O)OC(C)C + [CH2]CO | 87.8
C-C: [CH2]CC(=O)OC(C)C + [CH2]O | 88.1
C-C: [CH3] + C[CH]OC(=O)CCCO | 90.1
C-O: C[CH]C + [O]C(=O)CCCO | 91.7
C-H: CC(C)OC(=O)CC[CH]O + [H] | 92.7
C-H: CC(C)OC(=O)[CH]CCO + [H] | 94.1
C-C: CC(C)O[C]=O + [CH2]CCO | 94.7
C-O: [CH2]CCC(=O)OC(C)C + [OH] | 95.7
C-H: CC(C)OC(=O)C[CH]CO + [H] | 99.2
C-H: C[C](C)OC(=O)CCCO + [H] | 99.4
C-O: CC(C)[O] + O=[C]CCCO | 102.3
C-H: [CH2]C(C)OC(=O)CCCO + [H] | 103.0
O-H: CC(C)OC(=O)CCC[O] + [H] | 105.3

CON1CCC(C)CC1=O:

C-O: [CH3] + CC1CCN([O])C(=O)C1 | 59.0
N-O: C[O] + CC1CC[N]C(=O)C1 | 60.0
C-C: CON1CC[CH]CC1=O + [CH3] | 89.6
C-H: CON1[CH]CC(C)CC1=O + [H] | 92.3
C-H: CON1CCC(C)[CH]C1=O + [H] | 94.5
C-H: CON1CC[C](C)CC1=O + [H] | 97.4
C-H: [CH2]ON1CCC(C)CC1=O + [H] | 99.1
C-H: CON1C[CH]C(C)CC1=O + [H] | 100.5
C-H: [CH2]C1CCN(OC)C(=O)C1 + [H] | 102.1